Conformers of CO[C@H]1CCCC[C@@H]1CNS(=O)(=O)c1ccccc1, calculated (gas phase, atoms numbered as in the SMILES, hydrogens last, ±0.4 kJ/mol)

| conformer | shape | ΔE (kJ/mol) |
| --- | --- | --- |
| 1 | C1-O2-C3-C4 78°; C7-C8-C9-N10 163°; C8-C9-N10-S11 172°; C9-N10-S11-O12 -178°; N10-S11-C14-C15 -81°; O2 on C3 equatorial; C9 on C8 equatorial; hydrogen bond N10-H···O2 2.00 Å | 0.0 |
| 2 | C1-O2-C3-C4 79°; C7-C8-C9-N10 -61°; C8-C9-N10-S11 -159°; C9-N10-S11-O12 -27°; N10-S11-C14-C15 -100°; O2 on C3 equatorial; C9 on C8 equatorial | 6.8 |
| 3 | C1-O2-C3-C4 73°; C7-C8-C9-N10 65°; C8-C9-N10-S11 -163°; C9-N10-S11-O12 53°; N10-S11-C14-C15 91°; O2 on C3 equatorial; C9 on C8 equatorial | 9.9 |
| 4 | C1-O2-C3-C4 70°; C7-C8-C9-N10 63°; C8-C9-N10-S11 166°; C9-N10-S11-O12 34°; N10-S11-C14-C15 109°; O2 on C3 equatorial; C9 on C8 equatorial | 14.8 |
| 5 | C1-O2-C3-C4 154°; C7-C8-C9-N10 174°; C8-C9-N10-S11 151°; C9-N10-S11-O12 36°; N10-S11-C14-C15 -67°; O2 on C3 axial; C9 on C8 axial | 17.5 |